Computed conformers of O=C(O)c1ncc2c(C(F)F)cnnc2c1O (isolated molecules, atoms numbered as in the SMILES, hydrogens last, ±0.1 kcal/mol)

conformer: shape, ΔE (kcal/mol)
- 1: O1-C2-O3-H18 -180°; O1-C2-C4-N5 180°; C7-C8-C9-F10 -60°; C15-C16-O17-H22 -180°; hydrogen bond O3-H···N5 2.02 Å; hydrogen bond O17-H···O1 1.74 Å, 0.00
- 2: O1-C2-O3-H18 0°; O1-C2-C4-N5 -180°; C7-C8-C9-F10 58°; C15-C16-O17-H22 180°; hydrogen bond O17-H···O1 1.72 Å, 3.21
- 3: O1-C2-O3-H18 180°; O1-C2-C4-N5 -179°; C7-C8-C9-F10 59°; C15-C16-O17-H22 0°; hydrogen bond O3-H···N5 1.96 Å; hydrogen bond O17-H···N14 2.08 Å, 4.96
- 4: O1-C2-O3-H18 0°; O1-C2-C4-N5 179°; C7-C8-C9-F10 59°; C15-C16-O17-H22 0°; hydrogen bond O17-H···N14 2.06 Å, 7.68
- 5: O1-C2-O3-H18 -1°; O1-C2-C4-N5 -28°; C7-C8-C9-F10 58°; C15-C16-O17-H22 0°; hydrogen bond O17-H···N14 2.07 Å, 8.25